Calculated geometry and vibrations (isolated molecules, Å, at the energy minimum):

CC(=O)O/C=C/C=C/c1ccc(Cl)cc1, C12H11ClO2:

26
CC(=O)O/C=C/C=C/c1ccc(Cl)cc1 C12H11ClO2
O 3.356 1.004 1.355
C -2.918 -0.342 -0.449
H -5.030 -0.228 -0.069
H -2.672 0.254 0.418
Cl -6.255 -1.695 -2.166
C -1.902 -0.827 -1.282
H -1.507 -1.964 -3.058
C 0.055 0.043 0.024
C -0.482 -0.581 -1.040
H 1.420 1.231 2.089
C 3.833 1.580 2.496
O 3.135 1.920 3.410
C 1.477 0.238 0.186
C -3.608 -1.858 -2.678
H 0.192 -0.956 -1.803
C -4.252 -0.606 -0.715
C 5.320 1.728 2.415
H 2.143 -0.123 -0.588
H 5.772 0.801 2.072
H 5.706 2.008 3.388
H -3.885 -2.444 -3.541
C 1.992 0.843 1.260
C -4.589 -1.366 -1.831
H -0.581 0.422 0.816
C -2.276 -1.583 -2.398
H 5.558 2.503 1.689

Harmonic vibrations (cm^-1): 18, 36, 40, 55, 72, 112, 130, 143, 197, 216, 250, 324, 328, 382, 385, 414, 437, 487, 518, 570, 596, 643, 655, 704, 719, 816, 835, 849, 855, 884, 925, 939, 963, 980, 1003, 1012, 1032, 1071, 1120, 1123, 1144, 1174, 1199, 1238, 1254, 1260, 1302, 1316, 1327, 1339, 1367, 1411, 1437, 1480, 1487, 1531, 1611, 1641, 1669, 1705, 1819, 3067, 3144, 3144, 3159, 3177, 3180, 3185, 3193, 3213, 3214, 3225
Zero-point energy: 5.421 eV
Entropy at 298.15 K (vibrations below 60 cm^-1 counted as 60): 520.6 J/(mol K)
Rotational constants (GHz): 2.763, 0.122, 0.117

CC(=O)O/C=C/C=C\c1ccc(Cl)cc1, C12H11ClO2:

26
CC(=O)O/C=C/C=C\c1ccc(Cl)cc1 C12H11ClO2
C 1.849 -0.956 -0.598
H 0.570 -2.464 -3.341
C -1.014 -0.148 0.498
C 0.926 -1.649 -1.387
C -2.586 2.156 2.714
H -2.118 4.167 2.205
C 3.344 -0.761 -2.461
O -3.535 1.537 3.107
C -1.858 0.365 1.398
C -1.180 -1.494 -0.009
H -2.974 3.960 3.756
C 1.262 -1.912 -2.719
H 3.765 0.021 -0.512
C 2.459 -1.467 -3.263
H -1.250 3.545 3.600
H -0.671 -3.110 -1.220
C -0.356 -2.138 -0.858
O -1.671 1.657 1.833
Cl 4.842 -0.205 -3.127
H 2.707 -1.664 -4.296
H 1.640 -0.790 0.449
H -2.696 -0.155 1.836
C -2.215 3.553 3.098
C 3.053 -0.508 -1.127
H -2.083 -2.010 0.298
H -0.212 0.473 0.123

Harmonic vibrations (cm^-1): 26, 28, 47, 73, 82, 100, 126, 174, 196, 246, 285, 300, 332, 371, 412, 424, 474, 497, 547, 597, 603, 640, 655, 705, 747, 769, 818, 844, 859, 871, 921, 957, 970, 988, 1004, 1012, 1034, 1071, 1110, 1120, 1124, 1151, 1198, 1216, 1251, 1260, 1289, 1308, 1323, 1334, 1411, 1426, 1453, 1480, 1487, 1530, 1607, 1640, 1655, 1706, 1820, 3067, 3142, 3151, 3170, 3182, 3186, 3192, 3198, 3212, 3213, 3224
Zero-point energy: 5.433 eV
Entropy at 298.15 K (vibrations below 60 cm^-1 counted as 60): 515.9 J/(mol K)
Rotational constants (GHz): 1.139, 0.171, 0.152

CC(=O)O/C=C\C=C/c1ccc(Cl)cc1, C12H11ClO2:

26
CC(=O)O/C=C\C=C/c1ccc(Cl)cc1 C12H11ClO2
C 0.660 -0.569 -0.455
C -2.069 -2.265 -3.148
O -3.250 -2.248 -2.943
H 2.466 1.680 4.573
C 1.881 1.757 3.669
H -0.561 -3.542 -3.942
H -2.094 -3.518 -4.856
O -1.152 -1.658 -2.340
C 0.921 2.753 3.549
C 0.368 1.989 1.345
H -0.195 2.112 0.431
H -2.709 -0.940 -1.161
C 0.166 2.882 2.391
H -1.218 0.077 0.477
H -0.956 -2.156 -4.948
H 1.029 -1.234 -1.224
H 2.605 -0.269 0.217
C -0.781 -0.442 -0.363
C -1.379 -2.923 -4.302
C -1.635 -0.983 -1.239
C 1.314 0.964 1.443
H 2.828 0.105 2.699
C 1.567 0.010 0.355
Cl 0.677 3.863 4.854
H -0.559 3.678 2.308
C 2.076 0.879 2.613

Harmonic vibrations (cm^-1): 24, 33, 34, 75, 76, 92, 124, 164, 192, 252, 273, 316, 368, 383, 416, 422, 480, 552, 572, 601, 634, 642, 663, 712, 757, 777, 807, 816, 845, 865, 935, 956, 970, 989, 997, 1001, 1034, 1058, 1071, 1119, 1122, 1129, 1198, 1215, 1244, 1256, 1270, 1310, 1333, 1376, 1410, 1426, 1466, 1480, 1487, 1530, 1606, 1638, 1652, 1702, 1822, 3067, 3142, 3155, 3182, 3185, 3187, 3193, 3206, 3212, 3213, 3244
Zero-point energy: 5.440 eV
Entropy at 298.15 K (vibrations below 60 cm^-1 counted as 60): 514.4 J/(mol K)
Rotational constants (GHz): 1.876, 0.152, 0.143

CC(=O)O/C=C\C=C\c1ccc(Cl)cc1, C12H11ClO2:

26
CC(=O)O/C=C\C=C\c1ccc(Cl)cc1 C12H11ClO2
H -2.606 -0.210 -0.071
H -2.968 -3.085 3.591
C -0.842 -2.829 3.538
C -1.042 1.189 -1.680
O 1.568 3.214 -3.934
H 0.401 0.287 -0.347
H 4.042 2.879 -3.328
H 1.242 -2.411 3.270
H 0.874 -0.951 1.326
C -0.195 1.874 -2.455
H -0.484 2.494 -3.287
C -2.136 -2.614 3.088
C 0.242 -2.232 2.904
C -0.657 0.356 -0.563
C 1.972 2.545 -3.026
C 3.400 2.387 -2.607
C -2.339 -1.788 1.991
Cl -0.571 -3.849 4.909
H 3.535 2.833 -1.624
H -2.094 1.273 -1.919
C -1.556 -0.310 0.185
H -3.347 -1.615 1.638
C 0.023 -1.411 1.809
O 1.160 1.813 -2.208
H 3.650 1.331 -2.531
C -1.272 -1.171 1.331

Harmonic vibrations (cm^-1): 16, 29, 38, 59, 77, 127, 132, 142, 190, 206, 263, 314, 340, 387, 412, 428, 469, 494, 540, 597, 628, 644, 664, 712, 719, 781, 833, 834, 857, 882, 942, 944, 962, 979, 997, 999, 1032, 1071, 1072, 1120, 1124, 1163, 1199, 1232, 1251, 1257, 1290, 1317, 1326, 1348, 1406, 1419, 1442, 1480, 1487, 1530, 1611, 1640, 1664, 1702, 1822, 3066, 3141, 3142, 3180, 3180, 3185, 3189, 3195, 3212, 3214, 3246
Zero-point energy: 5.430 eV
Entropy at 298.15 K (vibrations below 60 cm^-1 counted as 60): 518.4 J/(mol K)
Rotational constants (GHz): 1.577, 0.148, 0.136

C[Si](C)(C)N1CN[C@H]2CCCC[C@@H]2C1, C11H24N2Si:

38
C[Si](C)(C)N1CN[C@H]2CCCC[C@@H]2C1 C11H24N2Si
H 2.286 3.197 0.075
H 1.129 2.978 -3.288
H 3.676 2.115 -0.063
H 0.350 0.720 2.197
H -0.153 -2.020 1.375
C -1.488 -1.090 2.757
H -1.601 0.511 0.547
C 1.551 -0.096 0.800
C 2.900 0.326 -2.637
N 0.916 0.454 -0.390
H -3.391 -1.990 3.241
C 0.591 2.294 -2.629
H -3.815 -0.500 1.317
H -1.835 -0.079 2.998
N 0.656 -0.212 1.936
C -1.224 -0.497 0.330
H 0.126 -1.387 -1.078
C -2.399 -1.398 -0.025
H 0.013 1.622 -3.264
C -0.520 -1.007 1.590
H 2.394 0.531 1.082
H 3.428 0.930 -3.377
C 2.876 2.601 -0.622
Si 1.805 1.383 -1.545
H 3.649 -0.206 -2.047
C -3.382 -1.489 1.138
H -0.107 2.882 -2.032
H 1.931 -1.108 0.600
C -2.686 -1.969 2.409
H -2.342 -2.997 2.261
H -4.209 -2.155 0.886
H -0.964 -1.469 3.634
H 3.348 3.284 -1.331
H -0.687 0.061 -1.681
H 2.313 -0.420 -3.177
H -2.899 -1.028 -0.923
C -0.210 -0.374 -0.801
H -2.023 -2.399 -0.262

Harmonic vibrations (cm^-1): 13, 31, 94, 123, 135, 158, 167, 172, 178, 190, 216, 237, 258, 275, 319, 330, 346, 370, 393, 435, 463, 518, 524, 575, 638, 673, 687, 695, 747, 763, 774, 780, 830, 859, 860, 861, 868, 882, 909, 934, 967, 974, 1002, 1057, 1068, 1084, 1097, 1119, 1129, 1150, 1162, 1196, 1221, 1233, 1239, 1273, 1286, 1288, 1293, 1294, 1313, 1326, 1348, 1368, 1369, 1378, 1383, 1391, 1400, 1407, 1417, 1458, 1459, 1463, 1470, 1472, 1478, 1488, 1490, 1492, 1495, 1496, 1504, 1508, 2925, 2961, 2977, 2996, 3009, 3012, 3019, 3020, 3024, 3028, 3029, 3059, 3072, 3075, 3079, 3084, 3102, 3102, 3103, 3108, 3110, 3117, 3118, 3485
Zero-point energy: 9.323 eV
Entropy at 298.15 K (vibrations below 60 cm^-1 counted as 60): 526.8 J/(mol K)
Rotational constants (GHz): 1.302, 0.321, 0.289

C=C(C)c1cccc(OC)c1, C10H12O:

23
C=C(C)c1cccc(OC)c1 C10H12O
H 1.321 -3.149 0.998
H -1.503 0.005 0.392
C 0.986 2.363 -1.857
H 1.014 1.680 -2.706
C 1.109 -2.152 0.641
H 3.082 -1.756 -0.065
C -2.408 -2.019 1.503
C -0.809 2.517 -0.166
H -1.041 3.509 -0.526
H -1.377 2.150 0.676
C 0.165 1.795 -0.734
H -2.859 -1.795 0.535
H 0.575 3.316 -2.184
H -2.961 -2.820 1.982
C -0.497 -0.376 0.320
H 2.017 2.533 -1.545
C 0.492 0.425 -0.272
H 2.553 0.505 -0.878
H -2.440 -1.127 2.131
C 2.079 -1.369 0.045
C -0.188 -1.651 0.775
C 1.778 -0.089 -0.418
O -1.085 -2.493 1.355

Harmonic vibrations (cm^-1): 40, 94, 136, 164, 211, 218, 281, 289, 354, 398, 455, 471, 501, 531, 570, 619, 692, 711, 740, 805, 873, 887, 902, 912, 967, 988, 1013, 1028, 1068, 1086, 1106, 1145, 1183, 1183, 1216, 1278, 1310, 1337, 1360, 1413, 1445, 1465, 1490, 1491, 1505, 1506, 1517, 1531, 1634, 1649, 1683, 3021, 3038, 3089, 3100, 3132, 3150, 3158, 3188, 3208, 3214, 3222, 3238
Zero-point energy: 5.282 eV
Entropy at 298.15 K (vibrations below 60 cm^-1 counted as 60): 419.0 J/(mol K)
Rotational constants (GHz): 1.856, 0.777, 0.563